# Molecules in contact, computed (isolated molecules, best geometry found, against the relaxed molecules far apart, ±0.4 kJ/mol)

pair: energy gained on contact (kJ/mol), closest contact
- C#C with Oc1ccccc1: 16.1, C···H 2.39 Å
- C#C/C=C/OC with CC#N: 21.2, H···N 2.54 Å
- S[C@@H]1COCO1 with c1ccncc1: 23.4, H···N 2.20 Å
- O=C(O)N(F)[SiH3] with COC=O: 31.1, H···O 1.81 Å

17
C#C and Oc1ccccc1, energy gained on contact 16.1 kJ/mol
C 0.363 3.369 -1.716
C -0.721 2.972 -2.057
H 1.319 3.725 -1.416
H -1.677 2.622 -2.360
O -0.561 1.419 0.867
C -0.224 0.109 0.715
C 0.346 -0.387 -0.454
C 0.666 -1.738 -0.544
C 0.423 -2.595 0.522
C -0.146 -2.088 1.687
C -0.471 -0.742 1.789
H -0.383 1.893 0.047
H 0.538 0.280 -1.284
H 1.109 -2.117 -1.454
H 0.675 -3.642 0.449
H -0.341 -2.744 2.523
H -0.915 -0.336 2.686

18
C#C/C=C/OC and CC#N, energy gained on contact 21.2 kJ/mol
C -1.424 -1.442 -2.453
C -0.745 -1.336 -1.458
C 0.074 -1.174 -0.307
C -0.472 -1.157 0.922
O 0.162 -0.990 2.089
C 1.576 -0.835 2.021
H -2.022 -1.561 -3.322
H 1.134 -1.036 -0.459
H -1.536 -1.286 1.065
H 1.912 -0.720 3.045
H 2.031 -1.723 1.579
H 1.839 0.048 1.440
C -0.881 2.208 -0.880
C 0.473 2.198 -0.338
N 1.544 2.181 0.094
H -1.598 2.159 -0.065
H -1.044 3.121 -1.446
H -1.022 1.345 -1.526

23
S[C@@H]1COCO1 and c1ccncc1, energy gained on contact 23.4 kJ/mol
S 0.134 -1.192 -2.819
C -1.173 -1.828 -1.759
C -2.286 -0.825 -1.462
O -2.754 -1.243 -0.191
C -1.574 -1.583 0.482
O -0.731 -2.224 -0.463
H 0.342 -0.064 -2.112
H -1.554 -2.708 -2.277
H -1.879 0.188 -1.410
H -3.103 -0.868 -2.174
H -1.077 -0.683 0.862
H -1.807 -2.277 1.285
C 2.133 1.637 2.124
C 2.218 0.371 1.560
C 1.566 0.132 0.356
N 0.856 1.062 -0.291
C 0.784 2.277 0.262
C 1.401 2.612 1.460
H 2.626 1.858 3.060
H 2.775 -0.421 2.038
H 1.597 -0.845 -0.109
H 0.204 3.012 -0.281
H 1.305 3.611 1.858